# Computed conformers (gas phase, atoms numbered as in the SMILES, hydrogens last, ±0.4 kJ/mol)

## OC[C@@H]1COC[C@@H](NO)C1

conformer  shape                                                                                                            energy above the lowest (kJ/mol)
1          H11-O1-C2-C3 -178°; O1-C2-C3-C4 -61°; C6-C7-N8-O9 170°; C7-N8-O9-H21 125°; C2 on C3 equatorial; N8 on C7 axial   0.0
2          H11-O1-C2-C3 -178°; O1-C2-C3-C4 -61°; C6-C7-N8-O9 -62°; C7-N8-O9-H21 -125°; C2 on C3 equatorial; N8 on C7 axial  0.3
3          H11-O1-C2-C3 179°; O1-C2-C3-C4 62°; C6-C7-N8-O9 169°; C7-N8-O9-H21 124°; C2 on C3 equatorial; N8 on C7 axial     1.2
4          H11-O1-C2-C3 60°; O1-C2-C3-C4 -179°; C6-C7-N8-O9 168°; C7-N8-O9-H21 124°; C2 on C3 equatorial; N8 on C7 axial    3.5
5          H11-O1-C2-C3 -79°; O1-C2-C3-C4 65°; C6-C7-N8-O9 -61°; C7-N8-O9-H21 -125°; C2 on C3 equatorial; N8 on C7 axial    4.1

## OC[C@@H]1COC[C@H](NO)C1

conformer  shape                                                                                                                                                                     energy above the lowest (kJ/mol)
1          H11-O1-C2-C3 -65°; O1-C2-C3-C4 -61°; C6-C7-N8-O9 76°; C7-N8-O9-H21 -127°; C2 on C3 equatorial; N8 on C7 equatorial                                                        0.0
2          H11-O1-C2-C3 -41°; O1-C2-C3-C4 55°; C6-C7-N8-O9 176°; C7-N8-O9-H21 -125°; C2 on C3 axial; N8 on C7 axial; hydrogen bond O1-H···O5 2.01 Å; hydrogen bond N8-H···O1 1.99 Å  0.0
3          H11-O1-C2-C3 46°; O1-C2-C3-C4 47°; C6-C7-N8-O9 68°; C7-N8-O9-H21 -123°; C2 on C3 axial; N8 on C7 axial                                                                    0.9
4          H11-O1-C2-C3 178°; O1-C2-C3-C4 62°; C6-C7-N8-O9 55°; C7-N8-O9-H21 125°; C2 on C3 equatorial; N8 on C7 equatorial                                                          1.5
5          H11-O1-C2-C3 73°; O1-C2-C3-C4 60°; C6-C7-N8-O9 75°; C7-N8-O9-H21 -127°; C2 on C3 equatorial; N8 on C7 equatorial                                                          2.3

## C=C[C@@H](O)O/C=C/C1CC1

conformer  shape                                                                                      energy above the lowest (kJ/mol)
1          C1-C2-C3-O4 17°; C2-C3-O4-H15 55°; C2-C3-O5-C6 164°; C3-O5-C6-C7 9°; C6-C7-C8-C9 100°      0.0
2          C1-C2-C3-O4 -126°; C2-C3-O4-H15 54°; C2-C3-O5-C6 165°; C3-O5-C6-C7 9°; C6-C7-C8-C9 28°     0.5
3          C1-C2-C3-O4 17°; C2-C3-O4-H15 55°; C2-C3-O5-C6 170°; C3-O5-C6-C7 -177°; C6-C7-C8-C9 99°    0.7
4          C1-C2-C3-O4 15°; C2-C3-O4-H15 57°; C2-C3-O5-C6 169°; C3-O5-C6-C7 169°; C6-C7-C8-C9 -28°    1.1
5          C1-C2-C3-O4 -125°; C2-C3-O4-H15 55°; C2-C3-O5-C6 170°; C3-O5-C6-C7 173°; C6-C7-C8-C9 -28°  1.6

## C=C(/C=C/CN)c1ccc(C)cc1

conformer  shape                                                                      energy above the lowest (kJ/mol)
1          C1-C2-C3-C4 -169°; C3-C4-C5-N6 124°; C4-C5-N6-H20 176°; C1-C2-C7-C8 51°    0.0
2          C1-C2-C3-C4 -180°; C3-C4-C5-N6 117°; C4-C5-N6-H20 -52°; C1-C2-C7-C8 90°    2.5
3          C1-C2-C3-C4 -180°; C3-C4-C5-N6 0°; C4-C5-N6-H20 -59°; C1-C2-C7-C8 -92°     2.6
4          C1-C2-C3-C4 180°; C3-C4-C5-N6 6°; C4-C5-N6-H20 67°; C1-C2-C7-C8 92°        3.6
5          C1-C2-C3-C4 170°; C3-C4-C5-N6 -122°; C4-C5-N6-H20 -175°; C1-C2-C7-C8 -51°  5.5

## CN(C)CC(=O)[C@@H](O)c1ccc(Cl)cc1

conformer  shape                                                                                                                          energy above the lowest (kJ/mol)
1          C1-N2-C4-C5 -71°; N2-C4-C5-O6 138°; C4-C5-C7-O8 177°; C5-C7-O8-H25 2°; C5-C7-C9-C10 95°; hydrogen bond O8-H···O6 1.97 Å        0.0
2          C1-N2-C4-C5 -73°; N2-C4-C5-O6 140°; C4-C5-C7-O8 -23°; C5-C7-O8-H25 54°; C5-C7-C9-C10 -126°; hydrogen bond O8-H···N2 1.95 Å     2.0
3          C1-N2-C4-C5 -165°; N2-C4-C5-O6 -112°; C4-C5-C7-O8 -19°; C5-C7-O8-H25 -27°; C5-C7-C9-C10 -113°; hydrogen bond O8-H···N2 1.92 Å  6.4

## Cc1[nH]c(CC(=O)O)nc1C(C)(C)/N=C/c1nnoc1S(N)(=O)=O

conformer  shape                                                                                                                                                                energy above the lowest (kJ/mol)
1          N3-C4-C5-C6 -23°; C4-C5-C6-O7 20°; C5-C6-O8-H31 -177°; N9-C10-C11-C12 100°; C10-C11-N14-C15 -129°; hydrogen bond N3-H···O7 2.11 Å; hydrogen bond N22-H···N14 1.95 Å  0.0
2          N3-C4-C5-C6 -90°; C4-C5-C6-O7 5°; C5-C6-O8-H31 180°; N9-C10-C11-C12 175°; C10-C11-N14-C15 111°; hydrogen bond N22-H···O7 2.05 Å; hydrogen bond N22-H···N14 2.00 Å    1.8
3          N3-C4-C5-C6 -22°; C4-C5-C6-O7 19°; C5-C6-O8-H31 -177°; N9-C10-C11-C12 119°; C10-C11-N14-C15 35°; hydrogen bond N3-H···O7 2.10 Å; hydrogen bond N22-H···N14 2.14 Å    7.8
4          N3-C4-C5-C6 51°; C4-C5-C6-O7 122°; C5-C6-O8-H31 -179°; N9-C10-C11-C12 74°; C10-C11-N14-C15 -132°; hydrogen bond N22-H···N14 2.00 Å                                   14.2